## Geometry and vibrations (calculated, gas phase, Å, at the energy minimum)

### C[C@@H]1CC[C@@H]2NC[C@H](C=O)NC[C@@H]12, C10H18N2O

31
C[C@@H]1CC[C@@H]2NC[C@H](C=O)NC[C@@H]12
C -1.8212 0.4164 -2.6165
C -1.0405 1.0677 -1.4884
C 0.1663 1.9065 -1.9849
C 1.3176 1.6458 -0.9908
C 0.6402 0.9554 0.1857
N 1.5570 0.3153 1.1090
C 0.9094 -0.2020 2.2982
C 0.1890 -1.5713 2.1915
C 1.2698 -2.6172 2.0838
O 1.4468 -3.3163 1.1149
N -0.7857 -1.7681 1.1440
C -1.3630 -0.6186 0.4617
C -0.4133 0.0861 -0.4976
H -2.2221 1.1667 -3.2985
H -2.6586 -0.1736 -2.2435
H -1.1712 -0.2449 -3.1923
H -1.7160 1.7209 -0.9250
H -0.0890 2.9641 -2.0360
H 0.4429 1.5992 -2.9939
H 2.0518 0.9617 -1.4227
H 1.8488 2.5470 -0.6920
H 0.1028 1.7141 0.7688
H 2.0957 -0.4005 0.6352
H 0.1870 0.5442 2.6292
H 1.6433 -0.2932 3.1048
H -0.2668 -1.7234 3.1819
H 1.9394 -2.6869 2.9593
H -0.3981 -2.4139 0.4675
H -1.7415 0.0899 1.2042
H -2.2353 -0.9816 -0.0850
H 0.1144 -0.6893 -1.0725

Vibrational wavenumbers, cm⁻¹: 43, 51, 80, 141, 176, 208, 244, 254, 282, 308, 341, 348, 422, 433, 449, 492, 564, 605, 620, 702, 726, 754, 792, 826, 851, 880, 900, 938, 947, 970, 1006, 1022, 1046, 1066, 1097, 1113, 1124, 1127, 1159, 1173, 1190, 1208, 1224, 1250, 1256, 1274, 1291, 1302, 1314, 1327, 1333, 1341, 1360, 1372, 1383, 1386, 1406, 1411, 1415, 1424, 1490, 1494, 1502, 1503, 1505, 1509, 1515, 1545, 1773, 2935, 2956, 2967, 2992, 3009, 3020, 3026, 3027, 3039, 3054, 3069, 3086, 3093, 3101, 3106, 3115, 3508, 3521
Zero-point energy: 174.7 kcal/mol
Entropy at 298.15 K (vibrations below 60 cm^-1 counted as 60): 457.7 J/(mol K)
Rotational constants (GHz): 1.399, 0.540, 0.466

### C[C@@H]1CC[C@@H]2NCC[C@]2(C(=O)c2ccccc2)C1, C16H21NO

39
C[C@@H]1CC[C@@H]2NCC[C@]2(C(=O)c2ccccc2)C1
C 2.5479 2.2086 -0.2660
C 1.3288 1.4716 -0.7988
C 0.5406 2.3269 -1.7838
C -0.6549 1.5608 -2.3326
C -1.5471 0.9782 -1.2489
N -2.2930 1.9944 -0.5064
C -2.9742 1.2297 0.5359
C -1.8972 0.2429 1.0203
C -0.8170 0.2507 -0.1016
C -0.3950 -1.1473 -0.5392
O -0.5800 -1.5180 -1.6837
C 0.2875 -2.0841 0.4189
C 0.3189 -1.9042 1.8032
C 0.9544 -2.8331 2.6201
C 1.5742 -3.9450 2.0630
C 1.5528 -4.1299 0.6834
C 0.9099 -3.2090 -0.1304
C 0.4092 1.0672 0.3474
H 2.2413 3.1037 0.2787
H 3.1224 1.5808 0.4158
H 3.2061 2.5196 -1.0776
H 1.6667 0.5674 -1.3205
H 0.2041 3.2303 -1.2679
H 1.1854 2.6430 -2.6066
H -0.3039 0.7325 -2.9498
H -1.2598 2.2033 -2.9775
H -2.2269 0.2523 -1.7165
H -2.9533 2.4691 -1.1084
H -3.3310 1.8811 1.3315
H -3.8307 0.6697 0.1401
H -2.3202 -0.7485 1.1794
H -1.4633 0.5741 1.9632
H -0.1555 -1.0487 2.2570
H 0.9653 -2.6855 3.6906
H 2.0711 -4.6634 2.6995
H 2.0350 -4.9919 0.2450
H 0.8748 -3.3414 -1.2019
H 0.0371 1.9788 0.8226
H 0.9697 0.5131 1.1024

Vibrational wavenumbers, cm⁻¹: 20, 66, 78, 106, 124, 154, 167, 214, 230, 235, 249, 271, 289, 354, 364, 404, 411, 425, 446, 457, 490, 550, 613, 627, 638, 674, 703, 720, 746, 787, 811, 842, 851, 866, 870, 892, 930, 937, 953, 963, 982, 1000, 1000, 1014, 1018, 1023, 1042, 1049, 1066, 1081, 1094, 1105, 1119, 1128, 1165, 1174, 1175, 1188, 1201, 1210, 1242, 1260, 1273, 1289, 1302, 1322, 1323, 1332, 1337, 1351, 1355, 1384, 1391, 1396, 1402, 1411, 1412, 1444, 1477, 1481, 1490, 1498, 1500, 1504, 1506, 1527, 1529, 1627, 1646, 1718, 2965, 2976, 2992, 3024, 3025, 3032, 3035, 3054, 3069, 3084, 3088, 3089, 3098, 3107, 3107, 3183, 3193, 3204, 3213, 3230, 3526
Zero-point energy: 215.0 kcal/mol
Entropy at 298.15 K (vibrations below 60 cm^-1 counted as 60): 518.2 J/(mol K)
Rotational constants (GHz): 0.698, 0.301, 0.271

### C[C@@H]1CC[C@@H]2NCNC[C@@H]2C1, C9H18N2

29
C[C@@H]1CC[C@@H]2NCNC[C@@H]2C1
C -1.2268 2.0643 2.1102
C -0.9621 1.4931 0.7258
C -1.9566 0.3898 0.3777
C -1.6934 -0.1814 -1.0121
C -0.2680 -0.6918 -1.1704
N -0.0887 -1.9483 -0.4364
C 1.2755 -2.4162 -0.5373
N 2.2222 -1.4247 -0.0359
C 2.1621 -0.2161 -0.8521
C 0.7595 0.3818 -0.7711
C 0.4628 0.9603 0.6104
H -1.1145 1.2879 2.8694
H -0.5268 2.8661 2.3471
H -2.2387 2.4635 2.1862
H -1.0850 2.2954 -0.0123
H -2.9767 0.7760 0.4315
H -1.8896 -0.3995 1.1346
H -2.3856 -0.9936 -1.2367
H -1.8604 0.6076 -1.7506
H -0.1010 -0.9404 -2.2241
H -0.3001 -1.8009 0.5438
H 1.4541 -2.6500 -1.5976
H 1.3876 -3.3318 0.0406
H 3.1597 -1.8051 -0.0430
H 2.3945 -0.4267 -1.9081
H 2.8995 0.4980 -0.4830
H 0.6947 1.1936 -1.5043
H 1.1778 1.7590 0.8274
H 0.6239 0.1901 1.3701

Vibrational wavenumbers, cm⁻¹: 100, 149, 200, 224, 238, 279, 337, 345, 388, 403, 433, 462, 484, 546, 619, 669, 776, 794, 837, 863, 890, 904, 915, 947, 962, 981, 988, 1006, 1038, 1070, 1100, 1117, 1122, 1138, 1161, 1173, 1192, 1197, 1240, 1268, 1274, 1294, 1308, 1329, 1337, 1342, 1367, 1379, 1384, 1390, 1397, 1412, 1415, 1426, 1470, 1481, 1490, 1497, 1503, 1504, 1507, 1512, 1516, 2933, 2949, 2990, 3005, 3010, 3014, 3020, 3025, 3031, 3062, 3066, 3070, 3087, 3095, 3098, 3105, 3511, 3526
Zero-point energy: 169.7 kcal/mol
Entropy at 298.15 K (vibrations below 60 cm^-1 counted as 60): 398.9 J/(mol K)
Rotational constants (GHz): 1.904, 0.850, 0.716

### C[C@@H]1CC[C@@H]2O[C@]3([N+](=O)[O-])[C@@H](N(C)CN)C[C@H](C#N)[C@@]123, C13H20N4O3

40
C[C@@H]1CC[C@@H]2O[C@]3([N+](=O)[O-])[C@@H](N(C)CN)C[C@H](C#N)[C@@]123
C 1.3523 -2.0796 0.4083
C 1.9236 -0.7048 0.7249
C 2.0519 -0.4721 2.2309
C 2.3153 1.0225 2.3630
C 1.4328 1.5859 1.2932
O 0.0170 1.2001 1.5650
C -0.1161 0.9128 0.1998
N -0.5594 2.3355 -0.4040
O -0.1788 2.7026 -1.5048
O -1.3140 2.9655 0.3073
C -0.8463 -0.0995 -0.6575
N -2.2152 0.2400 -0.9894
C -2.7638 -0.6841 -1.9739
C -3.0412 0.2608 0.2137
N -3.0860 -1.0242 0.9109
C 0.1238 -0.0845 -1.8978
C 1.5126 0.5538 -1.4710
C 2.6486 -0.2218 -1.9599
N 3.5418 -0.8412 -2.3567
C 1.3472 0.6011 0.0617
H 2.0412 -2.8316 0.7935
H 0.3909 -2.2382 0.8952
H 1.2464 -2.2625 -0.6593
H 2.9459 -0.6933 0.3309
H 1.1242 -0.7346 2.7369
H 2.8513 -1.0836 2.6467
H 3.3536 1.2693 2.1311
H 2.0735 1.4310 3.3426
H 1.4908 2.6543 1.0939
H -0.7953 -1.0668 -0.1563
H -2.7273 -1.7289 -1.6391
H -3.8011 -0.4141 -2.1667
H -2.2184 -0.6037 -2.9109
H -2.6284 1.0066 0.8904
H -4.0293 0.6029 -0.0987
H -3.1007 -0.8936 1.9109
H -3.9002 -1.5649 0.6605
H -0.3105 0.5287 -2.6823
H 0.2657 -1.0921 -2.2809
H 1.5817 1.5462 -1.9021

Vibrational wavenumbers, cm⁻¹: 46, 63, 83, 100, 102, 117, 126, 149, 177, 182, 213, 246, 249, 250, 260, 281, 298, 313, 328, 336, 355, 376, 408, 438, 465, 478, 518, 525, 572, 584, 606, 637, 668, 698, 738, 788, 803, 809, 848, 858, 861, 904, 906, 914, 950, 971, 978, 993, 1028, 1033, 1039, 1051, 1063, 1079, 1091, 1116, 1136, 1140, 1145, 1163, 1197, 1203, 1216, 1222, 1251, 1254, 1275, 1280, 1300, 1313, 1319, 1325, 1348, 1352, 1366, 1370, 1383, 1388, 1400, 1412, 1421, 1428, 1457, 1478, 1487, 1501, 1503, 1507, 1509, 1519, 1524, 1606, 1662, 2287, 2977, 3012, 3041, 3043, 3052, 3068, 3084, 3087, 3089, 3106, 3110, 3113, 3118, 3122, 3131, 3133, 3143, 3152, 3536, 3625
Zero-point energy: 210.8 kcal/mol
Entropy at 298.15 K (vibrations below 60 cm^-1 counted as 60): 575.6 J/(mol K)
Rotational constants (GHz): 0.476, 0.323, 0.300

### C[C@@H]1CC[C@H]2O[C@@]3([N+](=O)[O-])[C@@H](N(C)CN)C[C@@H](C#N)[C@]123, C13H20N4O3

40
C[C@@H]1CC[C@H]2O[C@@]3([N+](=O)[O-])[C@@H](N(C)CN)C[C@@H](C#N)[C@]123
C 0.8759 0.2793 2.8575
C -0.0353 0.3471 1.6327
C -1.4801 0.6179 2.0900
C -2.1235 -0.7586 2.2145
C -1.5367 -1.4851 1.0463
O -1.8813 -0.7302 -0.2073
C -0.5264 -0.8222 -0.5949
N -0.6096 -2.1501 -1.4687
O -0.9442 -1.9534 -2.6243
O -0.4956 -3.2523 -0.9566
C 0.5290 0.0151 -1.3344
N 0.3342 1.4530 -1.2807
C 1.4146 2.1214 -1.9929
C -0.9800 1.8384 -1.8283
N -1.3134 1.4527 -3.1808
C 1.7972 -0.4754 -0.5314
C 1.3400 -1.5712 0.5061
C 2.3332 -1.8263 1.5433
N 3.1616 -2.0978 2.3036
C -0.0554 -1.0086 0.8183
H 0.6672 -0.5903 3.4825
H 0.7070 1.1715 3.4592
H 1.9316 0.2584 2.6047
H 0.3013 1.1562 0.9898
H -2.0174 1.2022 1.3466
H -1.4929 1.1725 3.0261
H -3.2114 -0.7398 2.1753
H -1.8210 -1.2703 3.1306
H -1.7743 -2.5359 0.9239
H 0.6055 -0.3186 -2.3730
H 1.2461 3.1963 -1.9670
H 1.4957 1.8018 -3.0416
H 2.3684 1.9180 -1.5106
H -1.7407 1.4236 -1.1710
H -1.0264 2.9244 -1.7575
H -0.6659 1.8133 -3.8656
H -1.3865 0.4505 -3.2905
H 2.2136 0.3682 0.0162
H 2.5673 -0.8697 -1.1904
H 1.2285 -2.5262 0.0001

Vibrational wavenumbers, cm⁻¹: 47, 50, 80, 85, 107, 122, 141, 166, 182, 194, 221, 242, 252, 261, 276, 287, 314, 318, 339, 357, 362, 382, 399, 442, 458, 479, 510, 540, 566, 612, 627, 651, 698, 714, 748, 780, 786, 818, 838, 845, 867, 903, 908, 918, 945, 958, 976, 983, 994, 1031, 1042, 1059, 1073, 1083, 1101, 1103, 1118, 1136, 1150, 1158, 1172, 1194, 1216, 1229, 1242, 1253, 1280, 1286, 1311, 1324, 1329, 1338, 1346, 1353, 1371, 1375, 1388, 1397, 1416, 1418, 1425, 1425, 1459, 1479, 1489, 1498, 1501, 1503, 1508, 1522, 1525, 1593, 1672, 2289, 2961, 3027, 3041, 3053, 3072, 3077, 3078, 3086, 3102, 3113, 3118, 3122, 3127, 3130, 3134, 3140, 3146, 3156, 3521, 3618
Zero-point energy: 211.2 kcal/mol
Entropy at 298.15 K (vibrations below 60 cm^-1 counted as 60): 571.6 J/(mol K)
Rotational constants (GHz): 0.459, 0.322, 0.314

### C[C@@H]1CC[C@H]2OCC[C@@H]2C1, C9H16O

26
C[C@@H]1CC[C@H]2OCC[C@@H]2C1
C 0.1976 1.3991 -2.7431
C 0.5451 0.7950 -1.3910
C 0.8632 -0.6981 -1.5287
C 1.1829 -1.3816 -0.1946
C 0.0312 -1.1140 0.7383
O 0.2157 -1.6192 2.0490
C -0.6624 -0.8771 2.9105
C -1.1749 0.3345 2.1053
C -0.1964 0.3698 0.9402
C -0.5719 1.0348 -0.3679
H -0.6929 0.9212 -3.1559
H -0.0040 2.4672 -2.6591
H 1.0105 1.2626 -3.4566
H 1.4450 1.2915 -1.0097
H 1.6948 -0.8274 -2.2232
H -0.0015 -1.1937 -1.9836
H 1.3334 -2.4517 -0.3375
H 2.0971 -0.9713 0.2404
H -0.8837 -1.5494 0.3030
H -1.4783 -1.5220 3.2399
H -0.0856 -0.5745 3.7833
H -2.1854 0.1528 1.7357
H -1.1880 1.2469 2.6983
H 0.7537 0.7885 1.2910
H -1.5091 0.6088 -0.7439
H -0.7359 2.1072 -0.2402

Vibrational wavenumbers, cm⁻¹: 75, 123, 176, 240, 253, 265, 335, 357, 394, 431, 494, 520, 637, 682, 790, 830, 844, 872, 926, 932, 952, 968, 1007, 1014, 1028, 1061, 1081, 1108, 1134, 1149, 1169, 1182, 1204, 1221, 1239, 1265, 1274, 1287, 1313, 1324, 1336, 1345, 1373, 1381, 1383, 1399, 1412, 1416, 1429, 1487, 1496, 1503, 1504, 1506, 1507, 1534, 2929, 2999, 3005, 3013, 3018, 3027, 3041, 3042, 3054, 3065, 3074, 3088, 3096, 3100, 3108, 3117
Zero-point energy: 150.0 kcal/mol
Entropy at 298.15 K (vibrations below 60 cm^-1 counted as 60): 390.8 J/(mol K)
Rotational constants (GHz): 2.792, 0.935, 0.742